**Deprotonation enthalpies of COc1ccc(C(O)CB(O)O)cc1, computed (gas phase, 298.15 K, ±0.6 kcal/mol)**

| ion formed | atom | deprotonation enthalpy (kcal/mol) |
| --- | --- | --- |
| COc1ccc(C(O)CB([O-])O)cc1 | O | 345.1 |